Computed geometry (gas phase, Å, at the energy minimum):

36
C11H20N2O3
H 1.23 3.61 -2.38
N 0.09 1.21 -0.94
C 0.70 2.73 -2.74
N 2.46 -0.54 2.73
H -2.31 -1.89 -2.43
H -1.76 0.91 -0.15
H -0.61 2.56 1.24
H -1.02 -3.68 -1.52
C -0.78 -3.11 -0.62
H 1.07 1.76 2.93
C -0.28 2.29 -1.68
C 1.08 -0.27 2.21
H 0.15 3.00 -3.63
H -2.94 -1.35 -0.87
O 3.40 -0.30 1.98
C -0.79 -1.62 -0.92
H 0.18 -3.47 -0.25
C -0.74 0.72 0.15
C -0.48 1.49 1.44
H 0.42 -0.62 3.01
O -1.33 2.87 -1.49
H 1.64 -0.79 0.22
H 0.99 0.79 -1.12
H -2.12 -0.21 -1.94
O 2.57 -0.98 3.87
H 0.98 -2.12 1.15
C 0.86 -1.06 0.93
H 0.01 -1.41 -1.63
H -1.27 -1.09 1.09
C -0.53 -0.79 0.35
H 1.68 1.56 1.29
H 1.43 1.96 -2.98
C -2.11 -1.24 -1.58
H -1.54 -3.35 0.13
C 0.91 1.23 1.99
H -1.23 1.21 2.17
SMILES: CC(=O)N[C@@H]1CC[C@H]([N+](=O)[O-])C[C@@H]1C(C)C

36
C11H20N2O3
H -2.62 -2.83 -2.41
H 2.36 2.90 1.06
H 3.06 2.00 -1.18
C 2.06 1.83 -0.79
H 0.00 2.34 0.98
H 0.75 1.59 2.39
O 3.95 0.51 0.60
C 0.70 1.56 1.31
O -1.85 -0.25 -2.62
H -0.59 0.90 -1.03
H -2.56 0.22 -0.07
H -0.58 -2.15 2.10
C 1.51 0.50 -1.29
N 3.11 1.01 1.33
C 0.14 0.17 -0.68
H 1.43 2.64 -1.15
C 2.06 1.91 0.72
C 0.19 0.19 0.85
H -1.43 -2.68 -3.69
H 0.17 -1.94 -0.91
H -0.96 -3.37 -2.13
H 1.41 0.52 -2.37
C -1.27 -1.21 -2.16
H -1.03 0.26 2.58
C -1.15 -0.12 1.56
H -3.23 0.44 1.55
H 0.92 -0.57 1.18
O 3.07 0.86 2.54
N -0.32 -1.11 -1.20
H -2.18 1.67 0.86
C -2.34 0.59 0.93
H -1.69 -2.06 0.73
C -1.44 -1.62 1.69
H -2.28 -1.78 2.37
C -1.58 -2.62 -2.62
H 2.21 -0.30 -1.04
SMILES: CC(=O)N[C@@H]1CC[C@H]([N+](=O)[O-])C[C@H]1C(C)C